Calculated geometry (isolated molecules, Å, at the energy minimum)

C=C/C=C\[C@@H](C=O)CO, C7H10O2

19
C=C/C=C\[C@@H](C=O)CO
C -2.5891 2.2021 -1.0083
C -1.5919 1.4489 -0.5279
C -1.2547 0.1488 -1.0833
C -0.2753 -0.6702 -0.6679
C 0.6795 -0.4283 0.4657
C 0.3475 -1.3985 1.5789
O 1.1198 -2.2204 2.0152
C 2.1300 -0.5790 0.0180
O 3.0421 -0.3312 1.0654
H -3.1956 1.8630 -1.8376
H -2.8176 3.1684 -0.5849
H -1.0087 1.8218 0.3042
H -1.8594 -0.1723 -1.9241
H -0.1430 -1.6120 -1.1895
H 0.5362 0.5733 0.8784
H -0.6791 -1.3272 1.9777
H 2.3398 0.1497 -0.7625
H 2.2746 -1.5780 -0.4036
H 2.9447 -1.0589 1.6861

Rotational constants (GHz): 3.193, 0.765, 0.700

CC(=O)CC(=S)c1ccccc1, C10H10OS

22
CC(=O)CC(=S)c1ccccc1
C 2.0134 0.2835 2.1266
C 0.5262 0.2419 2.3375
O -0.0781 1.1333 2.8888
C -0.2088 -1.0027 1.8392
C 0.1560 -1.3879 0.4260
S 1.0874 -2.7040 0.1614
C -0.3329 -0.5090 -0.6565
C -0.0187 -0.7814 -1.9961
C -0.4623 0.0499 -3.0098
C -1.2296 1.1745 -2.7093
C -1.5498 1.4571 -1.3883
C -1.1083 0.6229 -0.3673
H 2.2160 0.4385 1.0653
H 2.4412 1.0991 2.7005
H 2.4698 -0.6673 2.3991
H -1.2765 -0.8157 1.9399
H 0.0701 -1.8262 2.4960
H 0.5786 -1.6530 -2.2209
H -0.2100 -0.1750 -4.0362
H -1.5736 1.8243 -3.5015
H -2.1424 2.3274 -1.1461
H -1.3676 0.8698 0.6516

Rotational constants (GHz): 1.117, 0.656, 0.463

C(#Cc1ccccn1)c1ccccc1, C13H9N

23
C(#Cc1ccccn1)c1ccccc1
C 0.2342 -0.3381 0.2608
C -0.2753 0.5252 -0.4178
C -0.8897 1.5423 -1.2156
C -2.2731 1.7376 -1.1576
C -2.8394 2.7299 -1.9413
C -2.0110 3.4919 -2.7537
C -0.6469 3.2229 -2.7424
N -0.0798 2.2745 -1.9980
C 0.8820 -1.3425 1.0408
C 2.2691 -1.5072 0.9501
C 2.9057 -2.4821 1.7045
C 2.1699 -3.3012 2.5553
C 0.7911 -3.1412 2.6500
C 0.1471 -2.1681 1.8984
H -2.8725 1.1183 -0.5074
H -3.9055 2.9050 -1.9174
H -2.4050 4.2769 -3.3819
H 0.0286 3.7979 -3.3626
H 2.8317 -0.8665 0.2866
H 3.9768 -2.6027 1.6285
H 2.6683 -4.0597 3.1418
H 0.2169 -3.7744 3.3108
H -0.9232 -2.0384 1.9684

Rotational constants (GHz): 2.906, 0.253, 0.233

Nc1nnnc(CCBr)c1N, C5H8BrN5

19
Nc1nnnc(CCBr)c1N
N -1.3178 0.6715 2.7390
C -1.1595 0.7997 1.3736
N -1.7228 1.8454 0.7858
N -1.5727 2.0369 -0.5206
N -0.9240 1.1697 -1.2516
C -0.3269 0.0978 -0.6948
C 0.3777 -0.7976 -1.6712
C 1.6976 -0.2232 -2.1448
Br 3.0121 -0.1828 -0.7021
C -0.3654 -0.1175 0.6685
N 0.2402 -1.1705 1.3381
H -1.9986 1.3205 3.1024
H -1.4698 -0.2730 3.0579
H 0.5235 -1.7979 -1.2637
H -0.2675 -0.8882 -2.5473
H 2.1465 -0.8260 -2.9264
H 1.5858 0.8047 -2.4733
H 1.0380 -1.5481 0.8495
H 0.5035 -0.9216 2.2810

Rotational constants (GHz): 1.454, 0.482, 0.415

C#C[C@@]1(N(C)C)N[C@H](OC)C[C@H](F)O1, C9H15FN2O2

29
C#C[C@@]1(N(C)C)N[C@H](OC)C[C@H](F)O1
C -2.5602 0.4309 0.9875
C -1.3785 0.4202 0.7489
C 0.0990 0.4275 0.5524
N 0.8283 0.2757 1.7918
C 0.4795 -0.9561 2.4935
C 0.6733 1.4160 2.6893
N 0.4738 -0.6492 -0.3278
C -0.0243 -0.4541 -1.6868
O 0.5011 -1.4336 -2.5293
C -0.0491 -2.7186 -2.2877
C 0.3818 0.9043 -2.2295
C -0.0281 1.9650 -1.2350
F 0.4980 3.1708 -1.5926
O 0.4905 1.7003 0.0399
H -3.6037 0.4371 1.1866
H 1.1939 -1.0969 3.3015
H -0.5297 -0.9147 2.9225
H 0.5384 -1.8010 1.8158
H 1.2978 1.2362 3.5613
H 1.0015 2.3264 2.2015
H -0.3648 1.5381 3.0252
H 1.4903 -0.6486 -0.3528
H -1.1179 -0.5337 -1.6422
H 0.1339 -3.0402 -1.2630
H -1.1259 -2.7146 -2.4748
H 0.4347 -3.3998 -2.9802
H 1.4660 0.9348 -2.3427
H -0.0853 1.0932 -3.1946
H -1.1143 2.0847 -1.1787

Rotational constants (GHz): 0.808, 0.616, 0.449

C=C[C@@H](C#N)S/C=C/c1cccs1, C10H9NS2

22
C=C[C@@H](C#N)S/C=C/c1cccs1
C -0.8778 2.7623 -1.3354
C 0.4502 2.7305 -1.4060
C 1.3738 2.7833 -0.2249
C 0.6732 3.0399 1.0319
N 0.0886 3.1945 2.0178
S 2.3626 1.2431 -0.0810
C 1.0922 0.1108 0.3150
C 0.9826 -1.0653 -0.3202
C 0.0549 -2.1139 0.0672
C -0.7073 -2.2408 1.2048
C -1.5161 -3.4037 1.1996
C -1.3547 -4.1505 0.0645
S -0.2228 -3.4396 -0.9976
H -1.3951 2.8618 -0.3909
H -1.4753 2.6923 -2.2317
H 0.9557 2.6195 -2.3565
H 2.1293 3.5581 -0.3635
H 0.4553 0.3706 1.1538
H 1.6215 -1.2601 -1.1738
H -0.6738 -1.5341 2.0201
H -2.1803 -3.6814 2.0028
H -1.8364 -5.0773 -0.1958

Rotational constants (GHz): 1.227, 0.286, 0.276